Reaction enthalpies from bond strengths (computed, gas phase, 298.15 K, bond dissociation enthalpies in kJ/mol, from a machine-learned potential, ±2 kJ/mol)

FC(F)(F)CC=NCC1CC1 + water, O → OCC(F)(F)F + C=NCC1CC1: ΔH 77.8 kJ/mol
  broken: C-C in FC(F)(F)CC=NCC1CC1 384.6, O-H in water, O 496.4
  formed: C-O in OCC(F)(F)F 397.9, C-H in C=NCC1CC1 405.3